Distorted molecules: computed positions (Å) and forces (eV/Å, ±0.009); atoms in the order of the SMILES, hydrogens last

CS/C=C/C(=O)OC[SiH3]

Energy above the relaxed shape: 1.691 eV

| atom | x (Å) | y (Å) | z (Å) | Fx (eV/Å) | Fy (eV/Å) | Fz (eV/Å) |
| --- | --- | --- | --- | --- | --- | --- |
| C1 | 4.539 | 1.245 | -0.046 | -0.550 | -0.306 | 3.234 |
| S2 | 3.176 | 1.305 | -1.115 | -1.677 | 0.315 | -1.242 |
| C3 | 1.849 | 0.587 | -0.173 | 5.618 | -0.113 | 2.095 |
| C4 | 0.685 | 0.381 | -0.656 | -2.945 | -1.520 | 3.791 |
| C5 | -0.376 | -0.202 | 0.367 | 3.922 | 2.015 | -5.705 |
| O6 | -0.081 | -0.552 | 1.426 | 0.247 | -1.403 | 4.733 |
| O7 | -1.439 | -0.292 | -0.320 | -5.409 | -1.337 | 1.211 |
| C8 | -2.630 | -0.970 | 0.641 | 1.562 | 0.864 | -2.851 |
| Si9 | -4.163 | -0.956 | -0.474 | 0.092 | 1.738 | 1.989 |
| H10 | 4.690 | 0.208 | 0.270 | 0.625 | 0.163 | -0.386 |
| H11 | 5.364 | 1.713 | -0.527 | 0.720 | 0.013 | -0.362 |
| H12 | 4.342 | 1.782 | 0.936 | 0.204 | -0.258 | -1.237 |
| H13 | 2.260 | 0.190 | 0.832 | -1.333 | 0.714 | -1.497 |
| H14 | 0.361 | 0.731 | -1.539 | -1.066 | 0.992 | -3.027 |
| H15 | -2.185 | -1.927 | 0.806 | -0.051 | -0.693 | 0.249 |
| H16 | -2.631 | -0.415 | 1.546 | -0.076 | 0.566 | 0.610 |
| H17 | -5.186 | -1.609 | 0.319 | -0.465 | -0.184 | 0.202 |
| H18 | -4.560 | 0.455 | -0.780 | 0.133 | -0.436 | 0.077 |
| H19 | -3.927 | -1.677 | -1.619 | 0.447 | -1.131 | -1.889 |

CC(C)[C@@H]1O[C@@H]1[Si](C)(C)C

Energy above the relaxed shape: 5.792 eV

| atom | x (Å) | y (Å) | z (Å) | Fx (eV/Å) | Fy (eV/Å) | Fz (eV/Å) |
| --- | --- | --- | --- | --- | --- | --- |
| C1 | 0.079 | 0.833 | 2.491 | -1.410 | 6.561 | 2.705 |
| C2 | -0.126 | -0.355 | 1.722 | 6.967 | -4.217 | 2.993 |
| C3 | 0.030 | -1.717 | 2.811 | 8.453 | 1.707 | -6.944 |
| C4 | -1.284 | -0.508 | 1.023 | -1.178 | -1.081 | -3.862 |
| O5 | -1.315 | -1.582 | 0.018 | -0.167 | -0.415 | 0.942 |
| C6 | -1.334 | -0.238 | -0.398 | -2.313 | 1.231 | -1.674 |
| Si7 | -0.085 | 0.262 | -1.628 | 5.416 | 1.659 | 1.085 |
| C8 | 0.976 | 1.914 | -0.990 | 1.391 | -5.982 | 0.566 |
| C9 | 1.331 | -1.020 | -1.724 | -0.950 | -3.579 | 1.425 |
| C10 | -0.591 | 0.593 | -3.348 | -14.010 | -4.137 | 9.443 |
| H11 | 0.021 | 1.981 | 1.871 | 0.058 | -3.461 | 1.319 |
| H12 | -0.793 | 1.011 | 3.335 | 2.042 | -0.546 | -1.898 |
| H13 | 1.063 | 0.934 | 3.039 | -1.121 | -0.539 | -0.670 |
| H14 | 0.836 | -0.545 | 1.155 | -1.417 | 0.388 | -0.198 |
| H15 | 0.081 | -2.576 | 2.161 | -0.682 | -0.339 | 0.169 |
| H16 | -0.673 | -1.567 | 3.391 | -6.698 | 0.509 | 5.931 |
| H17 | 1.083 | -1.626 | 3.264 | -1.778 | 0.041 | -0.307 |
| H18 | -2.145 | -0.493 | 1.573 | -2.394 | 0.307 | 1.140 |
| H19 | -2.321 | 0.130 | -0.767 | 0.177 | -0.500 | 0.362 |
| H20 | 1.519 | 1.737 | -0.021 | -0.173 | -0.142 | -1.199 |
| H21 | 1.575 | 2.264 | -1.766 | 1.290 | 0.418 | -1.192 |
| H22 | 0.312 | 2.579 | -0.772 | -4.124 | 4.453 | 1.230 |
| H23 | 1.859 | -1.377 | -0.726 | -1.237 | 1.008 | -1.807 |
| H24 | 2.116 | -0.852 | -2.418 | 0.712 | 0.896 | -0.612 |
| H25 | 0.922 | -2.044 | -2.157 | 0.406 | 1.748 | 0.943 |
| H26 | -1.418 | 1.427 | -3.265 | 1.455 | -1.278 | -0.240 |
| H27 | -1.276 | -0.340 | -3.576 | 1.668 | 1.628 | -0.428 |
| H28 | 0.010 | 0.868 | -3.917 | 9.619 | 3.662 | -9.221 |

CC#C[C@@H](O)/C=C/[S@](C)=O

Energy above the relaxed shape: 6.127 eV

| atom | x (Å) | y (Å) | z (Å) | Fx (eV/Å) | Fy (eV/Å) | Fz (eV/Å) |
| --- | --- | --- | --- | --- | --- | --- |
| C1 | -3.770 | 2.048 | 1.090 | 0.001 | -7.537 | -6.066 |
| C2 | -2.424 | 1.342 | 1.322 | -1.434 | -0.187 | -1.070 |
| C3 | -1.462 | 0.592 | 1.340 | -3.040 | 3.380 | -0.114 |
| C4 | -0.222 | -0.058 | 1.324 | 1.147 | 5.264 | 5.252 |
| O5 | -0.320 | -1.180 | 1.905 | -3.167 | -9.847 | 1.010 |
| C6 | 0.402 | 0.086 | 0.159 | 7.743 | -1.200 | -13.273 |
| C7 | 1.130 | -0.943 | -0.757 | -5.515 | 2.898 | 7.377 |
| S8 | 1.722 | -0.779 | -2.266 | 2.459 | 3.068 | -0.968 |
| C9 | 3.400 | -1.361 | -1.709 | 2.388 | -2.479 | -3.557 |
| O10 | 1.734 | 0.713 | -2.467 | 0.167 | -1.059 | -0.685 |
| H11 | -4.639 | 1.317 | 1.344 | 1.617 | 1.144 | -0.403 |
| H12 | -3.822 | 2.774 | 1.675 | -0.632 | 6.495 | 4.876 |
| H13 | -3.983 | 2.393 | -0.038 | 0.937 | -0.839 | 2.529 |
| H14 | 0.548 | 0.497 | 2.108 | -1.582 | -0.300 | -1.451 |
| H15 | -1.121 | -1.754 | 1.445 | 3.021 | 2.020 | 1.723 |
| H16 | 0.635 | 1.038 | -0.469 | -1.081 | -0.964 | 2.007 |
| H17 | 0.920 | -1.921 | -0.472 | 0.112 | -1.946 | 0.557 |
| H18 | 4.274 | -0.849 | -1.256 | -1.770 | 0.261 | 1.929 |
| H19 | 4.126 | -1.209 | -2.671 | -2.231 | -1.311 | 0.674 |
| H20 | 3.235 | -2.559 | -1.507 | 0.862 | 3.139 | -0.347 |